Effects of one substituent (calculated, isolated molecules, 298.15 K, machine-learned potential, ±2 kJ/mol)

Bond dissociation enthalpy

| substituent | molecule | product | bond dissociation enthalpy (kJ/mol) |
| --- | --- | --- | --- |
| H | COC1CNCCO1 | COC1CNC[CH]O1 + [H] | 401 |
| hydroxymethyl | COC1CN(CO)CCO1 | COC1CN(CO)C[CH]O1 + [H] | 403 |
| chloro | COC1CN(Cl)CCO1 | COC1CN(Cl)C[CH]O1 + [H] | 407 |
| dimethylamino | COC1CN(N(C)C)CCO1 | COC1CN(N(C)C)C[CH]O1 + [H] | 407 |
| acetoxy | COC1CN(OC(C)=O)CCO1 | COC1CN(OC(C)=O)C[CH]O1 + [H] | 408 |
| fluoro | COC1CN(F)CCO1 | COC1CN(F)C[CH]O1 + [H] | 409 |
| cyano | COC1CN(C#N)CCO1 | COC1CN(C#N)C[CH]O1 + [H] | 412 |
| acetyl | COC1CN(C(C)=O)CCO1 | COC1CN(C(C)=O)C[CH]O1 + [H] | 414 |

| substituent | molecule | product | bond dissociation enthalpy (kJ/mol) |
| --- | --- | --- | --- |
| tert-butyl | CC(=O)c1ccc(C(C)(C)C)cc1 | CC(=O)c1[c]cc(C(C)(C)C)cc1 + [H] | 467 |
| methylthio | CSc1ccc(C(C)=O)cc1 | CSc1c[c]c(C(C)=O)cc1 + [H] | 467 |
| hydroxymethyl | CC(=O)c1ccc(CO)cc1 | CC(=O)c1[c]cc(CO)cc1 + [H] | 467 |
| bromo | CC(=O)c1ccc(Br)cc1 | CC(=O)c1[c]cc(Br)cc1 + [H] | 468 |
| nitrosooxy | CC(=O)c1ccc(ON=O)cc1 | CC(=O)c1[c]cc(ON=O)cc1 + [H] | 469 |
| chloro | CC(=O)c1ccc(Cl)cc1 | CC(=O)c1[c]cc(Cl)cc1 + [H] | 469 |
| ethynyl | C#Cc1ccc(C(C)=O)cc1 | C#Cc1c[c]c(C(C)=O)cc1 + [H] | 469 |
| acetamido | CC(=O)Nc1ccc(C(C)=O)cc1 | CC(=O)Nc1c[c]c(C(C)=O)cc1 + [H] | 471 |

Deprotonation enthalpy

| substituent | molecule | product | deprotonation enthalpy (kJ/mol) |
| --- | --- | --- | --- |
| methylsulfonyl | CC(=O)COCS(C)(=O)=O | CC(=O)[CH-]OCS(C)(=O)=O | 1462 |
| hydroxy | CC(=O)COCO | CC(=O)[CH-]OCO | 1469 |
| acetyl | CC(=O)COCC(C)=O | CC(=O)[CH-]OCC(C)=O | 1484 |
| mercapto | CC(=O)COCS | CC(=O)[CH-]OCS | 1505 |
| methylthio | CSCOCC(C)=O | CSCO[CH-]C(C)=O | 1510 |
| methyl | CCOCC(C)=O | CCO[CH-]C(C)=O | 1530 |
| dimethylamino | CC(=O)COCN(C)C | CC(=O)[CH-]OCN(C)C | 1530 |
| H | COCC(C)=O | CO[CH-]C(C)=O | 1531 |